## Conformers (calculated, gas phase, atoms numbered as in the SMILES, hydrogens last, ±0.4 kJ/mol)

### C#Cc1cc(C(=O)OC)ccc1CCO

conformer: shape, relative energy (kJ/mol)
1: C4-C5-C6-O7 -179°; C5-C6-O8-C9 -179°; C11-C12-C13-C14 95°; C12-C13-C14-O15 -64°; C13-C14-O15-H27 65°, 0.00
2: C4-C5-C6-O7 -1°; C5-C6-O8-C9 179°; C11-C12-C13-C14 -95°; C12-C13-C14-O15 63°; C13-C14-O15-H27 -65°, 0.36
3: C4-C5-C6-O7 179°; C5-C6-O8-C9 -180°; C11-C12-C13-C14 96°; C12-C13-C14-O15 -180°; C13-C14-O15-H27 -67°, 3.44
4: C4-C5-C6-O7 0°; C5-C6-O8-C9 -180°; C11-C12-C13-C14 -93°; C12-C13-C14-O15 66°; C13-C14-O15-H27 -171°, 3.81
5: C4-C5-C6-O7 0°; C5-C6-O8-C9 180°; C11-C12-C13-C14 96°; C12-C13-C14-O15 -179°; C13-C14-O15-H27 -68°, 3.83

### C#Cc1cc(C(=O)O[C@@H]2CCC[C@@H](C#N)N2)cnn1

1: C4-C5-C6-O7 3°; C5-C6-O8-C9 -180°; C6-O8-C9-C10 -82°; O8 on C9 axial; C14 on C13 equatorial, 0.00
2: C4-C5-C6-O7 -173°; C5-C6-O8-C9 -179°; C6-O8-C9-C10 -82°; O8 on C9 axial; C14 on C13 equatorial, 0.34
3: C4-C5-C6-O7 178°; C5-C6-O8-C9 -179°; C6-O8-C9-C10 70°; O8 on C9 equatorial; C14 on C13 axial; hydrogen bond N16-H···O7 2.17 Å, 1.88
4: C4-C5-C6-O7 0°; C5-C6-O8-C9 -178°; C6-O8-C9-C10 70°; O8 on C9 equatorial; C14 on C13 axial; hydrogen bond N16-H···O7 2.16 Å, 1.90
5: C4-C5-C6-O7 4°; C5-C6-O8-C9 -180°; C6-O8-C9-C10 -81°; O8 on C9 equatorial; C14 on C13 axial, 2.14

### C#Cc1cc(C(C)C)c(CN)c(O)c1O

1: C4-C5-C6-C7 -101°; C5-C9-C10-N11 134°; C9-C10-N11-H27 -66°; C9-C12-O13-H29 24°; C12-C14-O15-H30 1°; hydrogen bond O13-H···N11 1.80 Å, 0.00
2: C4-C5-C6-C7 -115°; C5-C9-C10-N11 -131°; C9-C10-N11-H27 65°; C9-C12-O13-H29 -27°; C12-C14-O15-H30 -1°; hydrogen bond O13-H···N11 1.81 Å, 6.29
3: C4-C5-C6-C7 25°; C5-C9-C10-N11 130°; C9-C10-N11-H27 177°; C9-C12-O13-H29 24°; C12-C14-O15-H30 -180°; hydrogen bond O13-H···N11 1.83 Å, 8.74
4: C4-C5-C6-C7 -21°; C5-C9-C10-N11 131°; C9-C10-N11-H27 -63°; C9-C12-O13-H29 25°; C12-C14-O15-H30 180°; hydrogen bond O13-H···N11 1.84 Å, 9.04
5: C4-C5-C6-C7 58°; C5-C9-C10-N11 84°; C9-C10-N11-H27 63°; C9-C12-O13-H29 -179°; C12-C14-O15-H30 -180°, 11.71

### C#Cc1cc(C(C)C)ccc1Cl

1: C4-C5-C6-C7 118°, 0.00
2: C4-C5-C6-C7 -62°, 0.10

### C#Cc1cc([C@@H](CCO)Sc2nnc(NO)[nH]2)nc(C)c1[N+](=O)[O-]

1: C4-C5-C6-C7 109°; C5-C6-C7-C8 -171°; C6-C7-C8-O9 59°; C7-C8-O9-H32 -168°; C5-C6-S10-C11 -90°; hydrogen bond N17-H···N18 2.03 Å, 0.00
2: C4-C5-C6-C7 144°; C5-C6-C7-C8 -66°; C6-C7-C8-O9 -179°; C7-C8-O9-H32 -65°; C5-C6-S10-C11 45°, 7.11
3: C4-C5-C6-C7 156°; C5-C6-C7-C8 -179°; C6-C7-C8-O9 56°; C7-C8-O9-H32 161°; C5-C6-S10-C11 117°; hydrogen bond N17-H···O9 1.91 Å, 10.06
4: C4-C5-C6-C7 137°; C5-C6-C7-C8 -168°; C6-C7-C8-O9 61°; C7-C8-O9-H32 -173°; C5-C6-S10-C11 80°, 12.57
5: C4-C5-C6-C7 139°; C5-C6-C7-C8 -170°; C6-C7-C8-O9 -79°; C7-C8-O9-H32 69°; C5-C6-S10-C11 67°, 15.55

### C#Cc1cc([C@@H](CO)NC)cc2ccccc12

1: C4-C5-C6-C7 105°; C5-C6-C7-O8 -177°; C6-C7-O8-H23 -39°; C5-C6-N9-C10 65°; hydrogen bond O8-H···N9 2.20 Å, 0.00
2: C4-C5-C6-C7 87°; C5-C6-C7-O8 -176°; C6-C7-O8-H23 -173°; C5-C6-N9-C10 74°, 0.64
3: C4-C5-C6-C7 -77°; C5-C6-C7-O8 -62°; C6-C7-O8-H23 61°; C5-C6-N9-C10 69°, 2.54
4: C4-C5-C6-C7 160°; C5-C6-C7-O8 74°; C6-C7-O8-H23 32°; C5-C6-N9-C10 155°; hydrogen bond O8-H···N9 2.10 Å, 3.37
5: C4-C5-C6-C7 -43°; C5-C6-C7-O8 -178°; C6-C7-O8-H23 -36°; C5-C6-N9-C10 -51°; hydrogen bond O8-H···N9 2.15 Å, 6.80